## Conformers (computed, isolated molecules, atoms numbered as in the SMILES, hydrogens last, ±0.004 eV)

### Cn1cnc(/C=C(\F)[N+](=O)[O-])n1

| conformer | shape | relative energy (eV) |
| --- | --- | --- |
| 1 | N4-C5-C6-C7 0°; C6-C7-N9-O10 0° | 0.000 |
| 2 | N4-C5-C6-C7 180°; C6-C7-N9-O10 180° | 0.004 |

### Cn1cnc(CCCc2cc3c(c4[nH]cnc24)CCC3)c1

| conformer | shape | relative energy (eV) |
| --- | --- | --- |
| 1 | N4-C5-C6-C7 -61°; C5-C6-C7-C8 -77°; C6-C7-C8-C9 61°; C7-C8-C9-C10 60° | 0.000 |
| 2 | N4-C5-C6-C7 -83°; C5-C6-C7-C8 -75°; C6-C7-C8-C9 -73°; C7-C8-C9-C10 -76° | 0.018 |
| 3 | N4-C5-C6-C7 -55°; C5-C6-C7-C8 -59°; C6-C7-C8-C9 -57°; C7-C8-C9-C10 113° | 0.029 |
| 4 | N4-C5-C6-C7 -86°; C5-C6-C7-C8 66°; C6-C7-C8-C9 68°; C7-C8-C9-C10 -98° | 0.038 |
| 5 | N4-C5-C6-C7 -61°; C5-C6-C7-C8 -59°; C6-C7-C8-C9 -177°; C7-C8-C9-C10 -96° | 0.056 |

### Cn1cnc(CO)c1

| conformer | shape | relative energy (eV) |
| --- | --- | --- |
| 1 | N4-C5-C6-O7 -54°; C5-C6-O7-H15 44° | 0.000 |
| 2 | N4-C5-C6-O7 179°; C5-C6-O7-H15 178° | 0.071 |

### Cn1cnc(/N=C\c2ccccc2OC(F)(F)F)n1

| conformer | shape | relative energy (eV) |
| --- | --- | --- |
| 1 | N4-C5-N6-C7 -53°; N6-C7-C8-C9 -40°; C12-C13-O14-C15 86°; C13-O14-C15-F16 59° | 0.000 |
| 2 | N4-C5-N6-C7 -53°; N6-C7-C8-C9 -43°; C12-C13-O14-C15 -76°; C13-O14-C15-F16 -55° | 0.010 |
| 3 | N4-C5-N6-C7 -55°; N6-C7-C8-C9 -44°; C12-C13-O14-C15 6°; C13-O14-C15-F16 -63° | 0.022 |

### Cn1cnc(/N=C\c2coc(S(C)(=O)=O)c2C(N)=O)n1

| conformer | shape | relative energy (eV) |
| --- | --- | --- |
| 1 | N4-C5-N6-C7 -62°; N6-C7-C8-C9 -77°; O10-C11-S12-C13 -110°; C11-C16-C17-N18 133°; C16-C17-N18-H30 -176°; hydrogen bond N18-H···N4 2.03 Å | 0.000 |
| 2 | N4-C5-N6-C7 -87°; N6-C7-C8-C9 36°; O10-C11-S12-C13 -106°; C11-C16-C17-N18 19°; C16-C17-N18-H30 175°; hydrogen bond N18-H···O14 1.91 Å | 0.070 |
| 3 | N4-C5-N6-C7 71°; N6-C7-C8-C9 33°; O10-C11-S12-C13 -103°; C11-C16-C17-N18 16°; C16-C17-N18-H30 175°; hydrogen bond N18-H···O14 1.90 Å | 0.081 |
| 4 | N4-C5-N6-C7 -78°; N6-C7-C8-C9 -33°; O10-C11-S12-C13 -109°; C11-C16-C17-N18 25°; C16-C17-N18-H30 176°; hydrogen bond N18-H···O15 1.93 Å | 0.083 |

### Cn1cnc(/N=N/C[P@](CCN)[C@H]2C[C@H](N)[C@H]3NCCC[C@H]32)n1

| conformer | shape | relative energy (eV) |
| --- | --- | --- |
| 1 | N4-C5-N6-N7 -11°; N6-N7-C8-P9 -102°; N7-C8-P9-C10 60°; C8-P9-C10-C11 82°; P9-C10-C11-N12 66°; C15 on C17 axial; C13 on C22 equatorial | 0.000 |
| 2 | N4-C5-N6-N7 12°; N6-N7-C8-P9 103°; N7-C8-P9-C10 169°; C8-P9-C10-C11 167°; P9-C10-C11-N12 -67°; C15 on C17 axial; C13 on C22 equatorial | 0.115 |
| 3 | N4-C5-N6-N7 2°; N6-N7-C8-P9 -100°; N7-C8-P9-C10 56°; C8-P9-C10-C11 152°; P9-C10-C11-N12 62°; C15 on C17 axial; C13 on C22 equatorial | 0.135 |
| 4 | N4-C5-N6-N7 10°; N6-N7-C8-P9 -102°; N7-C8-P9-C10 -176°; C8-P9-C10-C11 177°; P9-C10-C11-N12 -60°; C15 on C17 axial; C13 on C22 equatorial | 0.170 |
| 5 | N4-C5-N6-N7 -15°; N6-N7-C8-P9 -105°; N7-C8-P9-C10 56°; C8-P9-C10-C11 73°; P9-C10-C11-N12 174°; C15 on C17 equatorial; C13 on C22 axial | 0.182 |